# Calculated geometry (isolated molecules, Å, at the energy minimum)

## CC(=O)[C@@H](N)C#Cn1nncc1OC(F)(F)F, C8H7F3N4O2

24
CC(=O)[C@@H](N)C#Cn1nncc1OC(F)(F)F
C -0.976 -2.576 2.226
C -2.166 -1.678 2.051
O -3.063 -1.601 2.854
C -2.250 -0.855 0.741
N -3.328 0.113 0.713
C -0.962 -0.227 0.458
C 0.110 0.287 0.278
N 1.316 0.859 0.074
N 2.193 1.113 1.104
N 3.238 1.652 0.581
C 3.092 1.773 -0.774
C 1.868 1.267 -1.095
O 1.139 1.097 -2.224
C 1.753 1.407 -3.401
F 2.121 2.680 -3.443
F 2.835 0.665 -3.599
F 0.887 1.174 -4.357
H -0.112 -1.970 2.501
H -1.176 -3.300 3.009
H -0.729 -3.080 1.292
H -2.431 -1.602 -0.042
H -4.135 -0.305 1.163
H -3.075 0.907 1.288
H 3.851 2.202 -1.398

Rotational constants (GHz): 0.829, 0.210, 0.183

## C(/C=C/[C@@H]1CO1)=C\c1ccncc1, C11H11NO

24
C(/C=C/[C@@H]1CO1)=C\c1ccncc1
C -0.273 -0.311 0.098
C -1.605 -0.236 -0.461
C -2.370 -1.316 -0.676
C -3.727 -1.252 -1.256
C -3.947 -0.832 -2.647
O -4.237 0.044 -1.558
C 0.502 0.769 0.305
C 1.850 0.756 0.869
C 2.446 -0.379 1.426
C 3.731 -0.292 1.938
N 4.465 0.827 1.940
C 3.893 1.910 1.412
C 2.611 1.926 0.876
H 0.095 -1.300 0.348
H -2.002 0.743 -0.707
H -2.003 -2.303 -0.420
H -4.460 -1.923 -0.822
H -4.812 -1.194 -3.187
H -3.085 -0.550 -3.238
H 0.114 1.743 0.026
H 1.919 -1.321 1.478
H 4.198 -1.165 2.375
H 4.489 2.813 1.419
H 2.209 2.842 0.465

Rotational constants (GHz): 3.566, 0.242, 0.230

## C=CC[C@@H]1C(=O)NC(=O)[C@H]1OC(C)=O, C9H11NO4

25
C=CC[C@@H]1C(=O)NC(=O)[C@H]1OC(C)=O
C 0.736 3.303 0.839
C 1.433 2.174 0.957
C 0.907 0.923 1.589
C 0.712 -0.213 0.582
C 2.001 -0.561 -0.148
O 3.095 -0.695 0.337
N 1.706 -0.693 -1.493
C 0.379 -0.474 -1.813
O -0.128 -0.623 -2.891
C -0.279 0.071 -0.545
O -1.600 -0.418 -0.354
C -1.733 -1.764 -0.402
C -3.166 -2.166 -0.265
O -0.794 -2.505 -0.536
H -0.273 3.383 1.223
H 1.159 4.180 0.370
H 2.445 2.128 0.568
H 1.607 0.574 2.349
H -0.047 1.124 2.079
H 0.411 -1.120 1.105
H 2.381 -1.014 -2.168
H -0.401 1.145 -0.683
H -3.741 -1.731 -1.079
H -3.240 -3.247 -0.289
H -3.568 -1.781 0.670

Rotational constants (GHz): 0.995, 0.534, 0.458

## CC(C)[C@@H]1C[C@@H]1/C=C\C1CCC1, C12H20

32
CC(C)[C@@H]1C[C@@H]1/C=C\C1CCC1
C 2.872 0.446 0.203
C 2.355 0.976 -1.129
C 3.495 1.190 -2.118
C 1.334 0.031 -1.713
C 0.228 0.531 -2.587
C -0.097 -0.018 -1.213
C -0.565 0.904 -0.162
C -1.362 0.597 0.869
C -1.949 -0.728 1.196
C -1.810 -1.260 2.647
C -3.238 -1.831 2.530
C -3.486 -0.827 1.385
H 3.625 1.111 0.627
H 2.060 0.341 0.921
H 3.332 -0.535 0.066
H 1.873 1.942 -0.954
H 3.121 1.562 -3.072
H 4.017 0.250 -2.304
H 4.221 1.905 -1.731
H 1.745 -0.937 -1.978
H -0.069 -0.046 -3.450
H 0.145 1.603 -2.705
H -0.538 -1.003 -1.203
H -0.231 1.932 -0.248
H -1.628 1.398 1.554
H -1.620 -1.498 0.498
H -0.990 -1.944 2.859
H -1.774 -0.429 3.351
H -3.222 -2.854 2.156
H -3.884 -1.783 3.404
H -4.083 -1.143 0.533
H -3.878 0.116 1.767

Rotational constants (GHz): 2.132, 0.376, 0.345

## CC(C)[C@@H]1C[C@H]1/C=C/C1CCC1, C12H20

32
CC(C)[C@@H]1C[C@H]1/C=C/C1CCC1
C -3.349 0.364 0.913
C -2.921 -1.095 1.006
C -4.071 -2.028 0.646
C -1.725 -1.354 0.124
C -0.757 -2.441 0.468
C -0.348 -0.990 0.617
C 0.636 -0.419 -0.315
C 1.544 0.508 0.003
C 2.532 1.083 -0.945
C 4.034 1.078 -0.561
C 4.169 2.455 -1.243
C 2.645 2.624 -1.072
H -2.528 1.031 1.179
H -4.191 0.572 1.573
H -3.656 0.603 -0.107
H -2.616 -1.303 2.038
H -4.392 -1.851 -0.382
H -4.929 -1.863 1.297
H -3.771 -3.072 0.729
H -1.898 -1.182 -0.933
H -0.936 -3.001 1.375
H -0.298 -3.001 -0.334
H -0.300 -0.614 1.632
H 0.600 -0.791 -1.337
H 1.582 0.879 1.024
H 2.404 0.641 -1.935
H 4.647 0.253 -0.918
H 4.146 1.165 0.520
H 4.822 3.193 -0.784
H 4.436 2.348 -2.294
H 2.080 3.111 -1.864
H 2.408 3.099 -0.119

Rotational constants (GHz): 2.561, 0.302, 0.281